# Proton affinities of COC(=O)CN(C)C(=O)CCO, computed (isolated molecules, 298.15 K, machine-learned potential, ±2 kJ/mol)

ion formed	atom	proton affinity (kJ/mol)
COC(=O)CN(C)C(=[OH+])CCO	O	939.0